## Geometry and vibrations (computed, gas phase, Å, at the energy minimum)

### C[C@H]1CCC[C@@H]1S(C)(=O)=O, C7H14O2S

Vibrational wavenumbers, cm⁻¹: 49, 71, 154, 184, 201, 235, 245, 261, 308, 343, 379, 408, 505, 532, 538, 621, 705, 769, 863, 869, 904, 934, 936, 969, 976, 988, 1012, 1049, 1097, 1113, 1151, 1173, 1188, 1222, 1263, 1270, 1291, 1320, 1340, 1352, 1354, 1363, 1372, 1390, 1416, 1463, 1464, 1487, 1496, 1502, 1512, 1514, 3022, 3030, 3041, 3055, 3059, 3063, 3071, 3101, 3106, 3109, 3120, 3129, 3168, 3178
Zero-point energy: 130.6 kcal/mol
Entropy at 298.15 K (vibrations below 60 cm^-1 counted as 60): 422.7 J/(mol K)
Rotational constants (GHz): 1.791, 0.981, 0.780

24
C[C@H]1CCC[C@@H]1S(C)(=O)=O
C 1.379 1.939 -0.703
H 1.767 1.487 -1.615
C 0.881 0.873 0.255
C -1.270 -0.247 0.809
H -1.713 -2.498 -1.105
H 0.569 2.620 -0.969
C -0.263 0.007 -0.333
H 1.052 1.733 2.259
H 2.174 2.526 -0.246
H -0.720 0.505 -1.190
H -2.166 0.349 0.629
O 0.809 -2.335 0.126
S 0.431 -1.498 -0.978
H -1.265 -1.631 -2.614
O 1.409 -1.149 -1.970
H -1.573 -1.290 0.881
C -0.554 0.241 2.071
H -0.513 -3.200 -2.221
H -1.248 0.513 2.864
H 1.710 0.210 0.517
C -0.919 -2.278 -1.813
H 0.101 -0.547 2.444
C 0.283 1.406 1.560
H -0.360 2.263 1.342

### CC(C)(CN)[C@H]1CCC[C@](F)(C(=O)Nc2ccccn2)CC1, C17H26FN3O

Vibrational wavenumbers, cm⁻¹: 18, 33, 39, 68, 78, 86, 120, 140, 159, 184, 186, 200, 222, 229, 249, 256, 264, 282, 289, 316, 323, 348, 357, 365, 402, 416, 430, 439, 457, 501, 504, 511, 532, 586, 605, 631, 680, 688, 719, 752, 759, 795, 796, 817, 847, 849, 878, 881, 908, 910, 920, 930, 940, 952, 975, 984, 1007, 1014, 1016, 1024, 1048, 1066, 1071, 1078, 1084, 1092, 1102, 1121, 1129, 1146, 1166, 1174, 1203, 1218, 1242, 1252, 1261, 1269, 1284, 1299, 1308, 1312, 1319, 1334, 1342, 1356, 1371, 1378, 1383, 1398, 1402, 1408, 1413, 1419, 1431, 1474, 1478, 1484, 1491, 1492, 1496, 1497, 1502, 1511, 1512, 1523, 1523, 1570, 1629, 1644, 1661, 1746, 2991, 3009, 3028, 3034, 3038, 3038, 3040, 3050, 3056, 3062, 3087, 3093, 3094, 3097, 3098, 3104, 3108, 3112, 3132, 3179, 3196, 3217, 3255, 3511, 3596, 3614
Zero-point energy: 262.8 kcal/mol
Entropy at 298.15 K (vibrations below 60 cm^-1 counted as 60): 627.3 J/(mol K)
Rotational constants (GHz): 0.811, 0.106, 0.104

48
CC(C)(CN)[C@H]1CCC[C@](F)(C(=O)Nc2ccccn2)CC1
H 2.568 2.684 -3.545
H 0.054 -4.329 2.503
H 0.577 1.577 0.560
C -0.277 -0.195 1.434
H 1.580 0.158 0.339
N -0.418 4.238 -3.605
C -0.093 5.269 -4.385
C -0.024 -1.045 -1.639
H -0.889 2.389 -2.242
H -0.890 5.971 -4.591
C 1.845 3.437 -3.805
C -0.109 -3.603 3.298
H 1.364 -2.356 0.104
C -0.014 0.357 -1.060
N 0.236 -1.000 4.646
C -2.139 -2.670 2.201
H 3.155 4.626 -5.005
C 0.152 -1.633 1.739
H -0.750 -4.076 4.044
H 0.706 -0.277 4.118
H -0.597 -0.999 -2.568
H 0.845 -3.377 3.771
H -2.659 -1.791 1.818
H -0.191 0.404 2.341
H -1.585 -1.841 -0.381
C 1.175 5.460 -4.914
H -1.631 -0.555 3.681
C 0.334 -2.464 0.452
F -1.347 0.811 -1.024
H -1.331 -0.154 1.158
H 0.223 -3.520 0.694
C 0.546 0.506 0.349
H -2.768 -3.114 2.976
C 0.786 1.274 -1.988
C -1.008 -1.402 3.990
H -0.723 -3.022 -1.330
C 2.154 4.521 -4.613
H 1.137 -1.577 2.215
C 0.536 3.350 -3.326
N 0.083 2.318 -2.498
H 0.041 -0.609 5.557
C -0.590 -2.124 -0.724
C -0.770 -2.323 2.784
H 1.005 -1.289 -1.907
H 1.384 6.315 -5.540
O 1.964 1.044 -2.196
H -2.055 -3.396 1.393
H -1.592 -1.967 4.720

### CC(C)(CN)[C@H]1CCC[C@@](F)(C(=O)Nc2ccccn2)CC1, C17H26FN3O

Vibrational wavenumbers, cm⁻¹: 17, 29, 40, 67, 72, 84, 101, 132, 149, 180, 197, 220, 231, 243, 246, 255, 272, 293, 301, 323, 341, 350, 359, 374, 383, 397, 417, 423, 449, 470, 508, 523, 532, 585, 616, 623, 641, 688, 731, 757, 761, 779, 795, 828, 839, 868, 878, 895, 909, 910, 918, 938, 950, 955, 971, 984, 1006, 1008, 1016, 1029, 1052, 1063, 1067, 1076, 1084, 1092, 1106, 1120, 1124, 1160, 1166, 1179, 1206, 1219, 1241, 1251, 1259, 1270, 1280, 1292, 1308, 1310, 1327, 1334, 1347, 1362, 1363, 1371, 1392, 1394, 1399, 1406, 1411, 1416, 1431, 1473, 1487, 1488, 1492, 1496, 1497, 1502, 1503, 1508, 1517, 1523, 1528, 1569, 1629, 1644, 1666, 1743, 2967, 2981, 3024, 3031, 3035, 3037, 3039, 3055, 3065, 3074, 3083, 3084, 3090, 3103, 3104, 3109, 3114, 3122, 3127, 3179, 3196, 3218, 3256, 3520, 3603, 3611
Zero-point energy: 262.8 kcal/mol
Entropy at 298.15 K (vibrations below 60 cm^-1 counted as 60): 628.7 J/(mol K)
Rotational constants (GHz): 0.817, 0.108, 0.105

48
CC(C)(CN)[C@H]1CCC[C@@](F)(C(=O)Nc2ccccn2)CC1
C 2.712 -3.587 1.264
H 4.617 -5.912 3.584
H 1.288 0.444 -2.121
H 0.149 2.825 0.499
H -4.375 3.693 -2.323
H 4.845 -6.024 1.110
C 4.062 -5.236 2.952
C -2.626 2.890 0.689
C 0.302 2.217 -0.395
C -0.795 -0.943 -0.839
C 3.204 -4.281 3.483
H 1.273 0.778 0.895
H -1.463 3.801 -2.434
H 2.302 -3.070 -0.655
H 0.649 2.897 -1.175
H -2.629 4.647 -1.402
C -1.791 3.952 -1.402
H -3.756 1.157 -1.068
H 3.072 -4.194 4.552
H 1.833 -2.677 3.002
H -3.031 1.775 -2.546
H -0.964 0.311 0.915
N 3.531 -4.496 0.735
H 2.594 -0.244 -1.176
H -0.979 4.430 -0.856
H -2.937 1.972 1.188
H -0.940 1.365 -1.906
H -5.366 2.501 -1.857
O 0.756 -1.424 1.545
C -1.036 1.606 -0.840
C 1.557 0.093 -1.123
F 0.995 -2.048 -1.883
H -2.413 0.143 -0.033
N -4.521 2.995 -1.608
H -1.086 -0.882 -1.891
C 0.713 -1.146 -0.836
C 2.508 -3.431 2.637
C 1.416 1.215 -0.092
C -2.203 2.628 -0.755
H 2.358 1.763 -0.048
H -3.468 3.579 0.704
H -1.812 3.329 1.267
C -3.394 2.064 -1.550
C 1.171 -1.810 0.466
C 4.188 -5.299 1.572
H -1.253 -1.846 -0.432
N 2.079 -2.806 0.292
C -1.337 0.287 -0.109

### CC(=O)[C@H]1C[C@@H](CN)C(=O)O1, C7H11NO3

Vibrational wavenumbers, cm⁻¹: 34, 61, 96, 127, 167, 188, 232, 274, 281, 301, 403, 485, 504, 538, 596, 604, 670, 755, 798, 830, 873, 922, 941, 989, 1005, 1023, 1028, 1094, 1113, 1130, 1175, 1201, 1226, 1269, 1276, 1317, 1348, 1358, 1363, 1386, 1402, 1421, 1470, 1478, 1501, 1506, 1663, 1780, 1843, 3026, 3048, 3050, 3069, 3086, 3091, 3119, 3145, 3170, 3512, 3601
Zero-point energy: 114.3 kcal/mol
Entropy at 298.15 K (vibrations below 60 cm^-1 counted as 60): 434.5 J/(mol K)
Rotational constants (GHz): 1.916, 0.744, 0.692

22
CC(=O)[C@H]1C[C@@H](CN)C(=O)O1
H 1.195 0.413 -0.318
C 0.490 0.058 -1.070
C -0.512 2.317 -0.595
H 2.143 -1.900 1.785
C -0.564 2.622 0.873
H 0.956 0.105 -2.049
H 0.011 1.884 1.434
H 0.550 -1.711 2.044
C -1.224 -1.028 0.165
O -0.206 3.128 -1.439
H -0.179 3.621 1.048
H -1.304 0.914 -1.989
C -0.798 0.892 -1.025
C 0.995 -2.175 0.113
O -1.771 -1.750 0.947
C 0.005 -1.328 -0.674
O -1.648 0.237 -0.071
H 1.917 -2.259 -0.462
H 0.581 -3.179 0.228
H -1.593 2.546 1.221
N 1.296 -1.524 1.386
H -0.342 -1.884 -1.550

### OCCCO/C=C/c1ccccc1, C11H14O2

Vibrational wavenumbers, cm⁻¹: 29, 39, 68, 94, 114, 152, 193, 249, 283, 327, 364, 410, 421, 463, 476, 519, 537, 628, 675, 705, 760, 819, 831, 854, 882, 917, 926, 929, 959, 983, 986, 1003, 1017, 1050, 1068, 1100, 1121, 1149, 1172, 1192, 1202, 1234, 1252, 1264, 1302, 1312, 1339, 1360, 1370, 1383, 1399, 1427, 1456, 1471, 1483, 1515, 1527, 1534, 1624, 1652, 1695, 2989, 3011, 3044, 3064, 3098, 3100, 3173, 3179, 3189, 3192, 3197, 3207, 3209, 3811
Zero-point energy: 144.0 kcal/mol
Entropy at 298.15 K (vibrations below 60 cm^-1 counted as 60): 467.8 J/(mol K)
Rotational constants (GHz): 2.774, 0.264, 0.250

27
OCCCO/C=C/c1ccccc1
O -1.039 1.330 0.602
C -0.339 -3.900 -1.591
C -0.031 2.312 0.371
C 2.032 -3.539 -1.497
C -0.532 3.644 0.884
C 1.812 -2.232 -1.080
H 0.247 4.384 0.683
O -2.045 2.962 2.686
H 2.655 -1.584 -0.879
H 3.044 -3.899 -1.624
H 1.174 0.310 -0.584
C 0.957 -4.383 -1.749
H 1.124 -5.399 -2.074
H 0.882 2.015 0.897
H -0.978 4.663 2.723
H -1.184 -4.541 -1.803
H 0.001 3.211 2.923
C 0.335 -0.357 -0.443
C 0.516 -1.739 -0.904
H -1.423 3.943 0.330
H -1.572 -2.226 -1.101
C -0.780 0.076 0.159
H 0.185 2.355 -0.700
C -0.845 3.641 2.372
C -0.558 -2.592 -1.183
H -1.618 -0.576 0.361
H -2.020 2.121 2.221

### OCCCO/C=C\c1ccccc1, C11H14O2

Vibrational wavenumbers, cm⁻¹: 16, 40, 69, 86, 109, 153, 180, 232, 299, 325, 388, 410, 413, 484, 495, 528, 568, 626, 709, 721, 740, 787, 803, 852, 862, 917, 929, 932, 938, 992, 1000, 1008, 1017, 1050, 1070, 1105, 1118, 1135, 1152, 1173, 1204, 1225, 1229, 1256, 1290, 1303, 1334, 1361, 1383, 1396, 1414, 1446, 1457, 1469, 1484, 1514, 1526, 1532, 1622, 1650, 1707, 2990, 3012, 3043, 3065, 3098, 3100, 3162, 3172, 3185, 3189, 3194, 3207, 3226, 3808
Zero-point energy: 143.9 kcal/mol
Entropy at 298.15 K (vibrations below 60 cm^-1 counted as 60): 467.6 J/(mol K)
Rotational constants (GHz): 1.505, 0.427, 0.351

27
OCCCO/C=C\c1ccccc1
H -2.092 -0.702 3.320
C -0.147 1.111 1.226
C 0.193 1.789 3.519
O -0.461 -0.461 -1.258
O 2.356 -0.070 -1.225
C -0.340 -0.903 -2.613
C 0.920 -0.311 -3.200
H 0.685 2.421 4.244
H 0.986 -0.645 -4.239
H 1.552 -0.204 -0.714
C -1.367 0.032 2.995
H -2.105 -1.714 -1.144
C -0.738 0.841 3.931
H 3.058 -0.474 -3.059
H -2.619 -1.295 1.108
H 0.072 1.244 0.178
H 1.196 2.659 1.832
C -1.778 -0.748 0.703
H 0.853 0.778 -3.207
C -1.079 0.144 1.628
H -1.224 -0.587 -3.172
C -1.502 -1.014 -0.580
H 2.185 -1.818 -2.328
C 0.480 1.920 2.165
C 2.184 -0.730 -2.463
H -0.976 0.733 4.980
H -0.290 -1.996 -2.626